## Enthalpies of isomers (calculated, gas phase, 298.15 K)

### C12H20N4O4S2 (±1.3 kJ/mol)

| isomer | relative enthalpy (kJ/mol) |
| --- | --- |
| O=S(=O)(N[C@@H]1SCC[C@@H]2NCCC[C@H](O)C[C@H]21)c1cnon1 | 0 |
| O=S(=O)(N[C@@H]1SCC[C@@H]2NCCC[C@H](O)C[C@@H]21)c1cnon1 | 3 |
| O=S(=O)(N[C@@H]1SCC[C@@H]2NCCC[C@@H](O)C[C@H]21)c1cnon1 | 4 |
| O=S(=O)(N[C@@H]1SCC[C@H]2NCCC[C@@H](O)C[C@@H]12)c1cnon1 | 8 |

### C15H29NOSi (±3 kJ/mol)

| isomer | relative enthalpy (kJ/mol) |
| --- | --- |
| C[Si](C)(C)C[C@@]12C[C@@H](O)[C@H]3CCC[C@]31CCCN2 | 0 |
| CN(C)[C@@H]1[C@@H](C=O)[C@@]2([Si](C)(C)C)CCCC[C@@]12C | 120 |

### C8H14N6O (±1 kJ/mol)

| isomer | relative enthalpy (kJ/mol) |
| --- | --- |
| C1C[C@@H](Nc2nnn[nH]2)[C@@H]2NCO[C@@H]2C1 | 0 |
| C1C[C@@H]2OCN[C@H]2[C@H](Nc2nnn[nH]2)C1 | 12 |
| C1C[C@@H]2OCN[C@@H]2[C@H](Nc2nnn[nH]2)C1 | 16 |
| C1C[C@@H](Nc2nnn[nH]2)[C@H]2NCO[C@@H]2C1 | 17 |

### C10H15ClO (±0.9 kJ/mol)

| isomer | relative enthalpy (kJ/mol) |
| --- | --- |
| O=C1[C@@H](CCl)CC[C@@H]1C1CCC1 | 0 |
| O=C1[C@@H](CCl)CC[C@H]1C1CCC1 | 2 |

### C6H12FN (±1.5 kJ/mol)

| isomer | relative enthalpy (kJ/mol) |
| --- | --- |
| C[C@@H]1CCC[C@@H](F)N1 | 0 |
| CC(C)(C)C(=N)CF | 66 |
| C=C(C)C[C@@H](F)CN | 90 |
| CC(C)C/N=C/CF | 101 |
| C/N=C(\CF)C(C)C | 105 |
| C=CC[C@@H](N)CCF | 107 |
| CC/C=C/N(C)CF | 112 |
| CC[C@@H]1CCN(F)C1 | 221 |

### C10H9NO4 (±3 kJ/mol)

| isomer | relative enthalpy (kJ/mol) |
| --- | --- |
| CC(=O)NC(=O)C(=O)Oc1ccccc1 | 0 |
| O=C(/C=C/CO)c1ccc([N+](=O)[O-])cc1 | 394 |

### C9H15N5O3S (±1.2 kJ/mol)

| isomer | relative enthalpy (kJ/mol) |
| --- | --- |
| C[C@@H]1CC[C@H]1NC(=O)Nc1nc(S(C)(=O)=O)n[nH]1 | 0 |
| C[C@@H]1CC[C@@H]1NC(=O)Nc1nc(S(C)(=O)=O)n[nH]1 | 3 |

### C7H11NO3 (±0.9 kJ/mol)

| isomer | relative enthalpy (kJ/mol) |
| --- | --- |
| COC(=O)C/C=C/CC(N)=O | 0 |
| COC(=O)C/C=C\CC(N)=O | 2 |